Vibrations (computed, gas phase, harmonic):

NCC/C(O)=C/CCO, C6H13NO2:

Harmonic vibrations (cm^-1): 45, 64, 151, 172, 208, 238, 289, 307, 331, 388, 447, 499, 572, 601, 676, 786, 806, 841, 872, 879, 913, 937, 980, 1022, 1039, 1073, 1091, 1122, 1158, 1189, 1230, 1271, 1277, 1328, 1380, 1386, 1400, 1416, 1422, 1450, 1468, 1475, 1489, 1510, 1519, 1656, 1767, 3010, 3012, 3025, 3025, 3049, 3091, 3092, 3111, 3164, 3421, 3507, 3593, 3764
Zero-point energy: 122.9 kcal/mol
Entropy at 298.15 K (vibrations below 60 cm^-1 counted as 60): 408.5 J/(mol K)
Rotational constants (GHz): 3.107, 0.875, 0.736

O=C(O)C/C(=N\O)c1ccccc1, C9H9NO3:

Harmonic vibrations (cm^-1): 51, 69, 78, 128, 191, 201, 281, 312, 375, 398, 410, 458, 476, 510, 578, 611, 626, 648, 708, 719, 737, 776, 844, 866, 902, 929, 950, 980, 999, 1012, 1016, 1047, 1079, 1109, 1165, 1176, 1208, 1275, 1298, 1314, 1330, 1364, 1395, 1427, 1480, 1491, 1538, 1624, 1652, 1676, 1838, 3081, 3165, 3182, 3188, 3198, 3209, 3214, 3642, 3839
Zero-point energy: 107.3 kcal/mol
Entropy at 298.15 K (vibrations below 60 cm^-1 counted as 60): 439.6 J/(mol K)
Rotational constants (GHz): 1.426, 0.544, 0.414

C[C@H]1COC[C@@](/N=C/c2cc(Cl)cc(Cl)c2)(N(C)c2c[nH]nn2)C1, C16H19Cl2N5O:

Harmonic vibrations (cm^-1): 10, 22, 30, 36, 59, 79, 84, 96, 122, 164, 171, 176, 207, 215, 220, 226, 235, 249, 276, 299, 309, 331, 344, 365, 400, 405, 420, 434, 447, 468, 495, 540, 540, 544, 580, 587, 621, 670, 690, 710, 740, 765, 816, 818, 843, 877, 882, 885, 897, 920, 940, 949, 959, 976, 981, 991, 999, 1013, 1019, 1041, 1049, 1073, 1116, 1120, 1130, 1134, 1142, 1149, 1152, 1194, 1205, 1220, 1235, 1253, 1254, 1264, 1284, 1313, 1321, 1323, 1324, 1334, 1343, 1364, 1390, 1396, 1410, 1416, 1422, 1453, 1458, 1468, 1478, 1499, 1501, 1503, 1505, 1508, 1510, 1519, 1588, 1612, 1634, 1690, 2974, 2997, 3014, 3030, 3032, 3041, 3084, 3096, 3097, 3100, 3107, 3112, 3114, 3142, 3199, 3218, 3225, 3296, 3667
Zero-point energy: 214.4 kcal/mol
Entropy at 298.15 K (vibrations below 60 cm^-1 counted as 60): 655.9 J/(mol K)
Rotational constants (GHz): 0.267, 0.118, 0.096

C[C@H]1COC[C@@](/N=C\c2cc(Cl)cc(Cl)c2)(N(C)c2c[nH]nn2)C1, C16H19Cl2N5O:

Harmonic vibrations (cm^-1): 9, 32, 41, 60, 69, 74, 90, 103, 149, 162, 170, 190, 191, 206, 223, 228, 237, 243, 268, 298, 320, 337, 350, 401, 402, 409, 434, 442, 451, 469, 497, 516, 524, 536, 580, 588, 629, 680, 710, 714, 750, 766, 812, 822, 834, 871, 874, 886, 890, 905, 915, 940, 947, 958, 976, 980, 1002, 1014, 1019, 1045, 1050, 1055, 1119, 1123, 1132, 1134, 1140, 1153, 1157, 1193, 1200, 1223, 1229, 1237, 1258, 1263, 1277, 1309, 1313, 1322, 1326, 1340, 1348, 1370, 1393, 1403, 1413, 1416, 1424, 1451, 1454, 1465, 1480, 1492, 1496, 1499, 1504, 1506, 1508, 1525, 1606, 1609, 1632, 1696, 2957, 3008, 3017, 3027, 3032, 3059, 3067, 3084, 3090, 3096, 3104, 3110, 3119, 3127, 3196, 3225, 3228, 3282, 3668
Zero-point energy: 214.4 kcal/mol
Entropy at 298.15 K (vibrations below 60 cm^-1 counted as 60): 649.8 J/(mol K)
Rotational constants (GHz): 0.294, 0.140, 0.123

OB(O)C=C=Cc1ccco1, C7H7BO3:

Harmonic vibrations (cm^-1): 44, 50, 51, 121, 141, 288, 315, 346, 406, 484, 534, 571, 584, 605, 631, 686, 747, 759, 766, 803, 818, 878, 898, 899, 944, 1027, 1031, 1045, 1074, 1104, 1185, 1212, 1236, 1292, 1354, 1396, 1427, 1458, 1547, 1632, 1990, 3145, 3170, 3259, 3270, 3294, 3848, 3858
Zero-point energy: 83.2 kcal/mol
Entropy at 298.15 K (vibrations below 60 cm^-1 counted as 60): 424.4 J/(mol K)
Rotational constants (GHz): 3.068, 0.475, 0.457